Molecules relaxed and distorted: computed positions (bohr); atoms in the order of the SMILES, hydrogens last

## CO[P@@](=O)(O)OCP(C)C

0.0060 hartree higher:
Positions:
C1 3.894 -1.716 5.653
O2 2.111 -0.686 3.890
P3 1.253 -2.392 1.612
O4 3.258 -3.800 0.350
O5 -0.908 -4.102 2.771
O6 -0.292 -0.472 -0.031
C7 1.105 1.380 -1.476
P8 -0.934 3.115 -3.690
C9 -3.445 4.077 -1.505
C10 -2.483 0.433 -5.239
H11 5.532 -2.449 4.654
H12 4.439 -0.175 6.888
H13 3.010 -3.211 6.754
H14 -0.849 -5.765 2.047
H15 1.974 2.722 -0.172
H16 2.597 0.425 -2.531
H17 -4.985 4.903 -2.591
H18 -2.728 5.518 -0.223
H19 -4.160 2.488 -0.410
H20 -3.361 -1.016 -3.734
H21 -1.124 -0.556 -6.427
H22 -3.986 1.145 -6.452

Relaxed:
Positions:
C1 3.894 -1.716 5.653
O2 2.111 -0.686 3.890
P3 1.253 -2.392 1.612
O4 3.258 -3.800 0.350
O5 -0.908 -4.102 2.771
O6 -0.292 -0.472 -0.031
C7 1.105 1.380 -1.476
P8 -0.934 3.115 -3.690
C9 -3.445 4.077 -1.505
C10 -2.483 0.433 -5.239
H11 5.532 -2.449 4.654
H12 4.439 -0.175 6.888
H13 3.010 -3.211 6.754
H14 -0.849 -5.765 2.047
H15 1.974 2.722 -0.172
H16 2.597 0.425 -2.531
H17 -4.985 4.903 -2.591
H18 -2.728 5.518 -0.223
H19 -4.160 2.488 -0.410
H20 -3.281 -0.883 -3.872
H21 -1.124 -0.556 -6.427
H22 -3.986 1.145 -6.452

## O=[N+]([O-])C1=CCC[C@@H]1c1cccs1

Relaxed:
Positions:
O1 -2.689 -2.844 -5.545
N2 -0.882 -1.949 -4.413
O3 0.830 -0.731 -5.385
C4 -0.708 -2.360 -1.711
C5 -2.344 -3.751 -0.403
C6 -1.660 -3.728 2.347
C7 1.022 -2.583 2.365
C8 1.296 -1.092 -0.144
C9 0.863 1.701 0.101
C10 2.548 3.603 -0.348
C11 1.530 6.046 0.123
C12 -0.919 5.951 0.922
S13 -1.997 2.903 1.095
H14 -3.961 -4.691 -1.214
H15 -1.712 -5.608 3.181
H16 -3.011 -2.567 3.393
H17 1.374 -1.387 3.998
H18 2.404 -4.108 2.375
H19 3.164 -1.343 -0.970
H20 4.444 3.255 -1.021
H21 2.561 7.785 -0.137
H22 -2.153 7.499 1.395

0.1567 hartree higher:
Positions:
O1 -2.517 -2.908 -5.883
N2 -0.813 -1.924 -4.245
O3 0.736 -0.808 -5.436
C4 -0.689 -2.359 -1.688
C5 -2.356 -3.727 -0.414
C6 -1.544 -3.790 2.084
C7 0.992 -2.556 2.258
C8 1.271 -1.013 -0.200
C9 1.010 1.764 -0.101
C10 2.537 3.362 -0.306
C11 1.506 6.053 0.339
C12 -0.962 5.808 0.948
S13 -2.204 2.790 1.290
H14 -4.221 -4.696 -1.196
H15 -1.822 -5.592 2.996
H16 -2.872 -2.436 3.604
H17 1.514 -1.378 3.948
H18 2.287 -4.108 2.386
H19 3.218 -1.364 -0.790
H20 4.317 3.328 -1.034
H21 2.613 7.799 -0.287
H22 -2.136 7.313 1.425